**Calculated bond dissociation enthalpies of N#CCOC(=O)c1csnc1C(=O)NC(N)=O (gas phase, 298.15 K, machine-learned potential, ±3 kJ/mol)**

bond,radicals formed,bond dissociation enthalpy (kJ/mol)
C-C,[C]#N + [CH2]OC(=O)c1csnc1C(=O)NC(N)=O,479.0
C-O,[CH2]C#N + NC(=O)NC(=O)c1nscc1C([O])=O,322.5
C-O,N#CC[O] + NC(=O)NC(=O)c1nscc1[C]=O,415.1
C-C,N#CCO[C]=O + NC(=O)NC(=O)c1[c]csn1,454.8
C-C,N#CCOC(=O)c1[c]nsc1 + NC(=O)N[C]=O,416.4
C-N,N#CCOC(=O)c1csnc1[C]=O + [NH]C(N)=O,441.4
C-N,N#CCOC(=O)c1csnc1C([NH])=O + N[C]=O,446.8
C-N,N#CCOC(=O)c1csnc1C(=O)N[C]=O + [NH2] (amino radical),441.0
C-H,N#C[CH]OC(=O)c1csnc1C(=O)NC(N)=O + [H] (hydrogen atom),381.6
C-H,N#CCOC(=O)c1[c]snc1C(=O)NC(N)=O + [H] (hydrogen atom),497.8
N-H,N#CCOC(=O)c1csnc1C(=O)[N]C(N)=O + [H] (hydrogen atom),489.3
N-H,N#CCOC(=O)c1csnc1C(=O)NC([NH])=O + [H] (hydrogen atom),485.9